Electron affinities of radicals (computed, isolated molecules, 298.15 K, ±0.6 kcal/mol):

radical,anion,electron affinity (kcal/mol)
O=[N+]([O-])C12CCCCCC1[N]CCC2,O=[N+]([O-])C12CCCCCC1[N-]CCC2,31.0
[CH2]C(=O)c1nccc(C(N)=O)n1,[CH2-]C(=O)c1nccc(C(N)=O)n1,53.3
CC(=O)c1nccc(C([NH])=O)n1,CC(=O)c1nccc(C([NH-])=O)n1,80.8
CS[CH]C(=O)Nc1cccc(S(C)(=O)=O)c1,CS[CH-]C(=O)Nc1cccc(S(C)(=O)=O)c1,55.6
CSCC(=O)[N]c1cccc(S(C)(=O)=O)c1,CSCC(=O)[N-]c1cccc(S(C)(=O)=O)c1,78.6
[CH2]S(=O)(=O)c1cccc(NC(=O)CSC)c1,[CH2-]S(=O)(=O)c1cccc(NC(=O)CSC)c1,57.8
C1[N]C2CCSC2O1,C1[N-]C2CCSC2O1,33.1
[CH2]S(=O)(=O)OCP(C)C,[CH2-]S(=O)(=O)OCP(C)C,58.7